Geometry, computed (gas phase, Å, at the energy minimum)

C=CC[C@H](O)S, C4H8OS:

14
C=CC[C@H](O)S C4H8OS
C 1.903 -0.834 -0.637
C 1.147 0.170 -0.197
C -0.197 0.507 -0.761
C -1.325 0.372 0.254
O -1.055 1.278 1.300
S -1.576 -1.327 0.843
H 1.574 -1.470 -1.448
H 2.872 -1.040 -0.204
H 1.496 0.790 0.620
H -0.419 -0.126 -1.619
H -0.202 1.548 -1.094
H -2.276 0.611 -0.231
H -1.649 1.076 2.027
H -0.292 -1.556 1.148

Rotational constants (GHz): 3.854, 2.080, 1.595

CN(C)Cc1cccc(-c2ccc(F)cc2)c1, C15H16FN:

33
CN(C)Cc1cccc(-c2ccc(F)cc2)c1 C15H16FN
C -3.373 0.471 -0.050
N -2.826 -0.814 0.351
C -3.893 -1.786 0.498
C -2.087 -0.691 1.598
C -0.832 0.128 1.446
C -0.539 1.165 2.324
C 0.643 1.888 2.185
C 1.534 1.582 1.167
C 1.254 0.545 0.270
C 2.197 0.210 -0.819
C 1.726 -0.167 -2.080
C 2.602 -0.492 -3.108
C 3.961 -0.435 -2.860
F 4.815 -0.751 -3.848
C 4.469 -0.066 -1.629
C 3.578 0.256 -0.613
C 0.068 -0.172 0.425
H -4.073 0.870 0.701
H -3.906 0.359 -0.992
H -2.569 1.191 -0.188
H -4.426 -1.889 -0.445
H -3.473 -2.755 0.766
H -4.619 -1.497 1.274
H -2.713 -0.252 2.393
H -1.821 -1.700 1.922
H -1.236 1.411 3.114
H 0.862 2.700 2.864
H 2.438 2.163 1.048
H 0.661 -0.191 -2.266
H 2.246 -0.778 -4.086
H 5.538 -0.043 -1.475
H 3.962 0.525 0.361
H -0.166 -0.986 -0.250

Rotational constants (GHz): 0.883, 0.220, 0.185

O=[N+]([O-])[C@]12CCCN[C@H]1CO2, C6H10N2O3:

21
O=[N+]([O-])[C@]12CCCN[C@H]1CO2 C6H10N2O3
O -2.729 1.214 1.424
N -1.829 0.410 1.299
O -1.647 -0.587 1.991
C -0.821 0.590 0.203
C -1.019 -0.509 -0.839
C -0.029 -1.654 -0.652
C 1.392 -1.107 -0.580
N 1.612 -0.234 0.573
C 0.618 0.785 0.736
C 0.603 2.002 -0.199
O -0.844 1.898 -0.326
H -2.051 -0.858 -0.827
H -0.848 -0.033 -1.806
H -0.120 -2.348 -1.488
H -0.256 -2.202 0.263
H 2.119 -1.914 -0.523
H 1.615 -0.543 -1.490
H 1.649 -0.796 1.412
H 0.589 1.101 1.776
H 1.093 1.823 -1.156
H 0.903 2.961 0.212

Rotational constants (GHz): 1.741, 1.089, 0.898

C[C@H]1CC[C@]2(C)S[C@H](C(C)(C)C)[C@H](C=O)[C@]2([N+](=O)[O-])C1, C15H25NO3S:

45
C[C@H]1CC[C@]2(C)S[C@H](C(C)(C)C)[C@H](C=O)[C@]2([N+](=O)[O-])C1 C15H25NO3S
C 0.872 -0.537 -4.233
C 0.470 -0.071 -2.837
C -1.049 -0.188 -2.627
C -1.413 -1.412 -1.805
C -0.849 -1.369 -0.379
C -1.156 -2.700 0.310
S -1.690 -0.031 0.556
C -0.192 0.317 1.524
C -0.309 1.531 2.467
C -1.311 1.164 3.565
C -0.782 2.820 1.793
C 1.061 1.767 3.106
C 0.921 0.293 0.465
C 0.949 1.549 -0.377
O 1.971 2.157 -0.594
C 0.684 -0.973 -0.394
N 1.455 -2.124 0.304
O 1.744 -2.000 1.484
O 1.690 -3.123 -0.354
C 1.256 -0.906 -1.814
H 0.416 0.094 -4.996
H 0.543 -1.564 -4.401
H 1.953 -0.505 -4.366
H 0.760 0.976 -2.751
H -1.550 -0.232 -3.595
H -1.434 0.695 -2.116
H -2.497 -1.520 -1.735
H -1.041 -2.321 -2.287
H -0.695 -3.533 -0.220
H -0.818 -2.711 1.345
H -2.234 -2.843 0.310
H -0.017 -0.546 2.168
H -1.374 1.971 4.296
H -1.001 0.257 4.085
H -2.307 0.997 3.155
H -0.041 3.230 1.109
H -0.959 3.575 2.560
H -1.714 2.671 1.247
H 1.795 2.100 2.372
H 0.982 2.539 3.872
H 1.435 0.858 3.578
H 1.904 0.222 0.927
H -0.015 1.899 -0.776
H 1.300 -1.930 -2.180
H 2.286 -0.547 -1.760

Rotational constants (GHz): 0.462, 0.278, 0.257

C[C@H]1CC[C@]2(C)S[C@H](C(C)(C)C)[C@H](C=O)[C@@]2([N+](=O)[O-])C1, C15H25NO3S:

45
C[C@H]1CC[C@]2(C)S[C@H](C(C)(C)C)[C@H](C=O)[C@@]2([N+](=O)[O-])C1 C15H25NO3S
C -3.276 -1.807 2.642
C -2.028 -1.737 1.774
C -2.172 -2.628 0.537
C -0.984 -2.538 -0.431
C -0.695 -1.073 -0.772
C -1.862 -0.546 -1.630
S 0.833 -0.785 -1.714
C 0.888 1.001 -1.241
C 2.355 1.489 -1.156
C 2.379 3.016 -1.040
C 3.032 1.135 -2.485
C 3.158 0.842 -0.029
C -0.101 1.180 -0.037
C 0.223 2.177 1.069
O -0.637 2.914 1.489
C -0.503 -0.210 0.489
N 0.652 -0.702 1.396
O 1.260 -1.726 1.162
O 0.864 0.013 2.370
C -1.729 -0.282 1.393
H -4.144 -1.435 2.095
H -3.163 -1.205 3.543
H -3.484 -2.833 2.943
H -1.185 -2.110 2.365
H -3.098 -2.361 0.021
H -2.289 -3.664 0.858
H -0.109 -3.008 0.005
H -1.219 -3.070 -1.355
H -1.958 -1.209 -2.489
H -1.676 0.453 -2.016
H -2.811 -0.540 -1.099
H 0.452 1.558 -2.074
H 1.842 3.474 -1.873
H 3.411 3.366 -1.076
H 1.944 3.391 -0.115
H 2.474 1.539 -3.331
H 4.037 1.557 -2.508
H 3.122 0.056 -2.616
H 3.151 -0.243 -0.121
H 2.789 1.097 0.963
H 4.194 1.181 -0.088
H -1.029 1.583 -0.440
H 1.236 2.210 1.478
H -2.576 0.151 0.861
H -1.568 0.325 2.283

Rotational constants (GHz): 0.537, 0.276, 0.239

CC#CCC(=O)/C=C/B(O)O, C7H9BO3:

20
CC#CCC(=O)/C=C/B(O)O C7H9BO3
C -3.189 -1.973 -0.614
C -2.187 -1.601 0.380
C -1.359 -1.299 1.203
C -0.312 -0.927 2.151
C 0.972 -0.513 1.444
O 2.038 -1.000 1.751
C 0.845 0.531 0.388
C 1.911 0.958 -0.302
B 1.809 2.056 -1.407
O 0.608 2.652 -1.633
O 2.876 2.449 -2.164
H -4.087 -1.369 -0.504
H -2.801 -1.826 -1.620
H -3.466 -3.020 -0.507
H -0.073 -1.748 2.824
H -0.647 -0.079 2.755
H -0.142 0.935 0.197
H 2.859 0.489 -0.054
H 0.660 3.303 -2.336
H 3.684 1.982 -1.954

Rotational constants (GHz): 1.386, 0.525, 0.405